Calculated bond dissociation enthalpies (isolated molecules, 298.15 K, machine-learned potential, ±0.5 kcal/mol)

**COCC(=O)COC**

bond	radicals formed	bond dissociation enthalpy (kcal/mol)
C-H	[CH2]OCC(=O)COC + [H]	97.0
C-H	CO[CH]C(=O)COC + [H]	84.0
C-O	[CH3] + COCC(=O)C[O]	82.9
C-C	[CH2]OC + COC[C]=O	78.0
C-O	C[O] + [CH2]C(=O)COC	76.4

**CN(CCl)C(=O)CS(C)(=O)=O**

bond	radicals formed	bond dissociation enthalpy (kcal/mol)
C-H	[CH2]S(=O)(=O)CC(=O)N(C)CCl + [H]	104.6
C-H	CN(CCl)C(=O)[CH]S(C)(=O)=O + [H]	102.0
C-N	C[N]CCl + CS(=O)(=O)C[C]=O	96.2
C-H	CN([CH]Cl)C(=O)CS(C)(=O)=O + [H]	96.0
C-H	[CH2]N(CCl)C(=O)CS(C)(=O)=O + [H]	95.2
C-N	[CH3] + CS(=O)(=O)CC(=O)[N]CCl	94.1
C-N	C[N]C(=O)CS(C)(=O)=O + [CH2]Cl	90.5
C-C	CN([C]=O)CCl + [CH2]S(C)(=O)=O	89.5
C-Cl	[CH2]N(C)C(=O)CS(C)(=O)=O + [Cl]	78.6
C-S	CN(CCl)C(=O)C[S](=O)=O + [CH3]	74.8
C-S	[CH2]C(=O)N(C)CCl + C[S](=O)=O	68.5

**FC(F)(F)CCBr**

bond	radicals formed	bond dissociation enthalpy (kcal/mol)
C-F	[F] + F[C](F)CCBr	127.3
C-H	FC(F)(F)[CH]CBr + [H]	100.9
C-H	FC(F)(F)C[CH]Br + [H]	99.3
C-C	F[C](F)F + [CH2]CBr	97.5
C-C	[CH2]C(F)(F)F + [CH2]Br	91.5
C-Br	[CH2]CC(F)(F)F + [Br]	70.0

**CN1CC(CO)CC1=O**

bond	radicals formed	bond dissociation enthalpy (kcal/mol)
O-H	CN1CC(C[O])CC1=O + [H]	105.0
C-H	CN1C[C](CO)CC1=O + [H]	97.7
C-H	CN1CC(CO)[CH]C1=O + [H]	96.2
C-H	CN1CC([CH]O)CC1=O + [H]	95.7
C-O	[CH2]C1CC(=O)N(C)C1 + [OH]	94.8
C-N	[CH3] + O=C1CC(CO)C[N]1	94.0
C-H	[CH2]N1CC(CO)CC1=O + [H]	93.0
C-H	CN1[CH]C(CO)CC1=O + [H]	92.9
C-C	CN1C[CH]CC1=O + [CH2]O	85.2

**C=Cc1ccc(C)c([N+](=O)[O-])c1**

bond	radicals formed	bond dissociation enthalpy (kcal/mol)
C-C	[CH]=C + Cc1cc[c]cc1[N+](=O)[O-]	117.0
C-H	C=Cc1[c]c([N+](=O)[O-])c(C)cc1 + [H]	114.5
C-H	C=Cc1c[c]c(C)c([N+](=O)[O-])c1 + [H]	113.0
C-H	C=Cc1[c]cc(C)c([N+](=O)[O-])c1 + [H]	112.6
C-H	[CH]=Cc1ccc(C)c([N+](=O)[O-])c1 + [H]	111.0
C-C	C=Cc1cc[c]c([N+](=O)[O-])c1 + [CH3]	104.6
C-H	C=[C]c1ccc(C)c([N+](=O)[O-])c1 + [H]	103.8
C-H	[CH2]c1ccc(C=C)cc1[N+](=O)[O-] + [H]	89.2
C-N	C=Cc1c[c]c(C)cc1 + O=[N+][O-]	71.7

**CC(=O)OC(C)COc1ccccc1**

bond	radicals formed	bond dissociation enthalpy (kcal/mol)
C-H	CC(=O)OC(C)COc1cc[c]cc1 + [H]	114.2
C-H	CC(=O)OC(C)COc1[c]cccc1 + [H]	113.0
C-H	CC(=O)OC(C)COc1c[c]ccc1 + [H]	112.5
C-H	[CH2]C(COc1ccccc1)OC(C)=O + [H]	103.7
C-O	CC(=O)OC(C)C[O] + [c]1ccccc1	102.1
C-O	C[C]=O + CC([O])COc1ccccc1	101.1
C-H	C[C](COc1ccccc1)OC(C)=O + [H]	99.4
C-H	[CH2]C(=O)OC(C)COc1ccccc1 + [H]	98.5
C-H	CC(=O)OC(C)[CH]Oc1ccccc1 + [H]	96.3
C-C	[CH3] + CC(COc1ccccc1)O[C]=O	94.7
C-C	CC(=O)O[CH]COc1ccccc1 + [CH3]	91.1
C-O	CC([O])=O + C[CH]COc1ccccc1	90.6
C-C	C[CH]OC(C)=O + [CH2]Oc1ccccc1	87.0
C-O	[CH2]C(C)OC(C)=O + [O]c1ccccc1	67.8